**Conformers, computed (gas phase, atoms numbered as in the SMILES, hydrogens last, from a machine-learned potential, ±0.4 kJ/mol)**

**CCOc1cccc(C(=O)Oc2cccc(C#N)n2)c1**

conformer	shape	energy above the lowest (kJ/mol)
1	C1-C2-O3-C4 179°; C2-O3-C4-C5 -180°; C7-C8-C9-O10 -177°; C8-C9-O11-C12 -180°; C9-O11-C12-C13 -52°	0.0
2	C1-C2-O3-C4 -179°; C2-O3-C4-C5 180°; C7-C8-C9-O10 178°; C8-C9-O11-C12 -180°; C9-O11-C12-C13 -60°	0.1
3	C1-C2-O3-C4 179°; C2-O3-C4-C5 -178°; C7-C8-C9-O10 5°; C8-C9-O11-C12 -180°; C9-O11-C12-C13 -49°	0.2
4	C1-C2-O3-C4 -178°; C2-O3-C4-C5 178°; C7-C8-C9-O10 -180°; C8-C9-O11-C12 -177°; C9-O11-C12-C13 -92°	1.2
5	C1-C2-O3-C4 -180°; C2-O3-C4-C5 1°; C7-C8-C9-O10 -179°; C8-C9-O11-C12 -180°; C9-O11-C12-C13 -55°	2.7

**FC(F)[C@H]1CC[C@]2(SC3CCCCC3)[C@H](/N=N/C3CCCC3)C[C@@H]12**

conformer	shape	energy above the lowest (kJ/mol)
1	F1-C2-C4-C5 65°; C6-C7-S8-C9 -95°; C7-S8-C9-C10 47°; C7-C15-N16-N17 118°; N16-N17-C18-C19 -134°; S8 on C9 equatorial	0.0
2	F1-C2-C4-C5 172°; C6-C7-S8-C9 -81°; C7-S8-C9-C10 113°; C7-C15-N16-N17 121°; N16-N17-C18-C19 -130°; S8 on C9 equatorial	20.7
3	F1-C2-C4-C5 -178°; C6-C7-S8-C9 -81°; C7-S8-C9-C10 108°; C7-C15-N16-N17 122°; N16-N17-C18-C19 -133°	26.9

**FC(F)[C@H]1CC[C@@]2(SC3CCCCC3)[C@H](/N=N/C3CCCC3)C[C@@H]12**

conformer	shape	energy above the lowest (kJ/mol)
1	F1-C2-C4-C5 -179°; C6-C7-S8-C9 63°; C7-S8-C9-C10 -95°; C7-C15-N16-N17 -119°; N16-N17-C18-C19 131°; S8 on C9 equatorial	0.0
2	F1-C2-C4-C5 64°; C6-C7-S8-C9 65°; C7-S8-C9-C10 138°; C7-C15-N16-N17 128°; N16-N17-C18-C19 132°; S8 on C9 equatorial	3.6
3	F1-C2-C4-C5 -176°; C6-C7-S8-C9 -165°; C7-S8-C9-C10 103°; C7-C15-N16-N17 119°; N16-N17-C18-C19 121°; S8 on C9 equatorial	3.9
4	F1-C2-C4-C5 -180°; C6-C7-S8-C9 46°; C7-S8-C9-C10 -171°; C7-C15-N16-N17 -97°; N16-N17-C18-C19 136°; S8 on C9 equatorial	4.3
5	F1-C2-C4-C5 63°; C6-C7-S8-C9 -61°; C7-S8-C9-C10 108°; C7-C15-N16-N17 115°; N16-N17-C18-C19 122°; S8 on C9 equatorial	9.8

**COc1cc2c(nnn2[Si](C)(C)C)c(S(=O)(=O)c2nncs2)c1F**

conformer	shape	energy above the lowest (kJ/mol)
1	C1-O2-C3-C4 0°; N8-N9-Si10-C11 0°; C6-C14-S15-O16 -164°; C14-S15-C18-N19 -54°	0.0
2	C1-O2-C3-C4 -131°; N8-N9-Si10-C11 -120°; C6-C14-S15-O16 -61°; C14-S15-C18-N19 53°	7.9
3	C1-O2-C3-C4 1°; N8-N9-Si10-C11 118°; C6-C14-S15-O16 10°; C14-S15-C18-N19 -48°	8.1
4	C1-O2-C3-C4 -130°; N8-N9-Si10-C11 -143°; C6-C14-S15-O16 164°; C14-S15-C18-N19 55°	9.2

**O=C(CC1CCC1)NCc1ccncc1**

conformer	shape	energy above the lowest (kJ/mol)
1	O1-C2-C3-C4 -56°; C2-C3-C4-C5 -175°; O1-C2-N8-C9 4°; C2-N8-C9-C10 95°; N8-C9-C10-C11 -56°	0.0
2	O1-C2-C3-C4 50°; C2-C3-C4-C5 70°; O1-C2-N8-C9 -2°; C2-N8-C9-C10 -102°; N8-C9-C10-C11 35°	0.7
3	O1-C2-C3-C4 -32°; C2-C3-C4-C5 -175°; O1-C2-N8-C9 -5°; C2-N8-C9-C10 -90°; N8-C9-C10-C11 66°	1.9
4	O1-C2-C3-C4 96°; C2-C3-C4-C5 -166°; O1-C2-N8-C9 -12°; C2-N8-C9-C10 -84°; N8-C9-C10-C11 -99°	2.1
5	O1-C2-C3-C4 158°; C2-C3-C4-C5 -62°; O1-C2-N8-C9 -8°; C2-N8-C9-C10 -89°; N8-C9-C10-C11 73°	4.0

**COCC[C@H](C)C#N**

conformer	shape	energy above the lowest (kJ/mol)
1	C1-O2-C3-C4 -178°; O2-C3-C4-C5 60°; C3-C4-C5-C6 -177°	0.0
2	C1-O2-C3-C4 -178°; O2-C3-C4-C5 -55°; C3-C4-C5-C6 -59°	4.2
3	C1-O2-C3-C4 179°; O2-C3-C4-C5 177°; C3-C4-C5-C6 -178°	6.5
4	C1-O2-C3-C4 177°; O2-C3-C4-C5 -70°; C3-C4-C5-C6 71°	7.4
5	C1-O2-C3-C4 80°; O2-C3-C4-C5 60°; C3-C4-C5-C6 -174°	8.2

19
COCC[C@H](C)C#N conformer 1, 0.0 kJ/mol
C 2.832 0.436 0.849
O 1.712 -0.080 0.168
C 0.826 0.944 -0.228
C -0.366 0.300 -0.899
C -1.127 -0.659 0.021
C -2.278 -1.348 -0.708
C -1.628 0.064 1.196
N -2.024 0.657 2.107
H 2.529 0.982 1.747
H 3.408 1.109 0.206
H 3.456 -0.406 1.134
H 1.326 1.629 -0.923
H 0.509 1.525 0.646
H -1.044 1.078 -1.254
H -0.025 -0.267 -1.766
H -0.423 -1.407 0.389
H -1.886 -1.916 -1.550
H -2.985 -0.612 -1.088
H -2.812 -2.028 -0.049

19
COCC[C@H](C)C#N conformer 2, 4.2 kJ/mol
C -2.237 -1.749 -0.188
O -1.506 -0.547 -0.112
C -0.511 -0.607 0.885
C 0.191 0.731 0.947
C 0.746 1.172 -0.413
C 1.747 0.181 -1.006
C 1.372 2.491 -0.266
N 1.881 3.520 -0.128
H -2.745 -1.959 0.758
H -1.584 -2.593 -0.429
H -2.977 -1.632 -0.974
H 0.195 -1.416 0.659
H -0.963 -0.832 1.858
H -0.508 1.486 1.307
H 1.007 0.668 1.669
H -0.091 1.286 -1.102
H 1.247 -0.757 -1.237
H 2.557 -0.015 -0.304
H 2.178 0.572 -1.924

19
COCC[C@H](C)C#N conformer 3, 6.5 kJ/mol
C -2.911 1.436 0.646
O -1.842 1.156 -0.228
C -0.831 0.417 0.416
C 0.258 0.137 -0.596
C 1.458 -0.598 0.004
C 2.565 -0.810 -1.029
C 1.043 -1.890 0.567
N 0.707 -2.911 0.994
H -2.571 2.012 1.512
H -3.381 0.514 1.002
H -3.640 2.020 0.092
H -1.238 -0.521 0.813
H -0.429 0.989 1.263
H 0.610 1.083 -1.009
H -0.157 -0.447 -1.418
H 1.853 -0.009 0.835
H 2.895 0.154 -1.411
H 2.195 -1.406 -1.861
H 3.417 -1.324 -0.590

19
COCC[C@H](C)C#N conformer 4, 7.4 kJ/mol
C 0.066 -2.472 1.009
O 0.258 -1.077 0.937
C 0.943 -0.716 -0.243
C 1.074 0.790 -0.319
C -0.231 1.561 -0.579
C -1.210 1.564 0.597
C -0.887 1.043 -1.787
N -1.396 0.605 -2.729
H 1.023 -3.003 0.990
H -0.548 -2.827 0.176
H -0.441 -2.683 1.946
H 0.408 -1.098 -1.122
H 1.942 -1.168 -0.243
H 1.777 1.020 -1.121
H 1.506 1.158 0.613
H 0.041 2.595 -0.800
H -0.706 1.950 1.482
H -1.555 0.559 0.816
H -2.065 2.199 0.377